**Conformers (computed, gas phase, atoms numbered as in the SMILES, hydrogens last, machine-learned potential, ±0.004 eV)**

CC(=O)c1cnc(Sc2ccccc2)nc1

conformer: shape | energy above the lowest (eV)
1: C1-C2-C4-C5 0°; N6-C7-S8-C9 -180°; C7-S8-C9-C10 90° | 0.000
2: C1-C2-C4-C5 0°; N6-C7-S8-C9 1°; C7-S8-C9-C10 -92° | 0.000
3: C1-C2-C4-C5 179°; N6-C7-S8-C9 1°; C7-S8-C9-C10 -97° | 0.000

C=C[C@H](COC)O/C=C\C(N)=O

1: C1-C2-C3-C4 -119°; C2-C3-C4-O5 180°; C3-C4-O5-C6 -180°; C2-C3-O7-C8 -71°; C3-O7-C8-C9 -152° | 0.000
2: C1-C2-C3-C4 -121°; C2-C3-C4-O5 -56°; C3-C4-O5-C6 180°; C2-C3-O7-C8 -69°; C3-O7-C8-C9 167° | 0.002
3: C1-C2-C3-C4 -113°; C2-C3-C4-O5 175°; C3-C4-O5-C6 176°; C2-C3-O7-C8 -155°; C3-O7-C8-C9 -178° | 0.020
4: C1-C2-C3-C4 -119°; C2-C3-C4-O5 65°; C3-C4-O5-C6 -179°; C2-C3-O7-C8 -68°; C3-O7-C8-C9 -178° | 0.035
5: C1-C2-C3-C4 -10°; C2-C3-C4-O5 -62°; C3-C4-O5-C6 -169°; C2-C3-O7-C8 -155°; C3-O7-C8-C9 -142° | 0.079